Relaxed molecules, computed positions (Å). Atoms in no particular order

33
C16H15NO
O 3.007 -1.956 0.755
C 1.127 -1.405 -0.705
C 1.832 1.246 1.356
H 4.423 -0.613 1.146
C 0.336 -4.064 -0.456
C -1.024 0.999 0.561
C 1.868 -2.284 0.080
H -0.328 4.221 -0.180
C 1.112 2.263 0.939
C 1.467 -3.616 0.205
C -0.276 2.177 0.467
H 2.527 -0.111 2.768
H -4.700 2.871 -1.054
C -2.325 0.942 0.094
H -1.298 -3.543 -1.758
H -0.577 0.118 1.002
C -0.885 3.296 -0.100
H 3.387 -0.152 -0.210
H 0.034 -5.098 -0.353
H 1.569 3.247 0.937
H -4.797 1.282 -0.578
H -2.884 0.017 0.171
C -0.414 -3.193 -1.246
C -2.928 2.067 -0.477
N -4.220 1.989 -1.001
C -2.191 3.247 -0.568
H 1.403 -0.367 -0.804
H -0.585 -1.179 -1.964
C 2.538 0.212 1.732
C 3.395 -0.589 0.789
H 2.059 -4.277 0.821
C -0.011 -1.872 -1.364
H -2.641 4.127 -1.010

Bonds of each atom but hydrogen, with their lengths:
O1: C7 1.364, C30 1.421
C2: C7 1.392, H27 1.079, C32 1.395
C3: C9 1.314, C29 1.307
C5: C10 1.384, H19 1.082, C23 1.395
C6: C11 1.399, C14 1.383, H16 1.082
C7: O1 1.364, C2 1.392, C10 1.397
C9: C3 1.314, C11 1.469, H20 1.085
C10: C5 1.384, C7 1.397, H31 1.080
C11: C6 1.399, C9 1.469, C17 1.394
C14: C6 1.383, H22 1.084, C24 1.398
C17: H8 1.083, C11 1.394, C26 1.388
C23: C5 1.395, H15 1.080, C32 1.386
C24: C14 1.398, N25 1.396, C26 1.394
N25: H13 1.006, H21 1.006, C24 1.396
C26: C17 1.388, C24 1.394, H33 1.083
C29: C3 1.307, H12 1.085, C30 1.505
C30: O1 1.421, H4 1.088, H18 1.090, C29 1.505
C32: C2 1.395, C23 1.386, H28 1.082

Double bonds: C3=C9, C3=C29
Aromatic bonds: C2:C7, C2:C32, C5:C10, C5:C23, C6:C11, C6:C14, C7:C10, C11:C17, C14:C24, C17:C26, C23:C32, C24:C26

SMILES: Nc1ccc(C=C=CCOc2ccccc2)cc1

Atoms in the order of the SMILES: N25, C24, C26, C17, C11, C9, C3, C29, C30, O1, C7, C2, C32, C23, C5, C10, C6, C14


19
C5H10O3S
H 0.241 -2.067 0.055
H 0.055 0.372 3.130
C 1.436 1.645 2.188
H -2.037 -0.808 -1.785
O -0.845 -0.457 0.637
C -0.672 0.890 1.116
H -1.668 1.183 1.443
H 1.695 2.213 1.303
C 0.304 0.945 2.244
C -1.220 -1.241 -2.356
H -0.362 1.539 0.297
H 1.224 -0.615 0.378
O 1.391 -1.305 -2.337
S 0.301 -0.573 -1.761
H -1.194 -2.323 -2.263
H 2.124 1.677 3.021
O 0.239 0.855 -1.896
C 0.270 -0.981 -0.012
H -1.282 -0.949 -3.401

Bonds of each atom but hydrogen, with their lengths:
C3: H8 1.083, C9 1.332, H16 1.081
O5: C6 1.440, C18 1.392
C6: O5 1.440, H7 1.088, C9 1.493, H11 1.090
C9: H2 1.084, C3 1.332, C6 1.493
C10: H4 1.087, S14 1.765, H15 1.086, H19 1.087
O13: S14 1.434
S14: C10 1.765, O13 1.434, O17 1.436, C18 1.796
O17: S14 1.436
C18: H1 1.088, O5 1.392, H12 1.094, S14 1.796

Double bonds: C3=C9, O13=S14, S14=O17

SMILES: C=CCOCS(C)(=O)=O

Atoms in the order of the SMILES: C3, C9, C6, O5, C18, S14, C10, O17, O13